Reaction energies (computed, gas phase, 298.15 K, from a machine-learned potential, ±3 kJ/mol):

reaction: type; ΔH (kJ/mol); Gibbs energy of reaction (kJ/mol)
C=Cc1ccccc1S(C)(=O)=O + ClCl → C=Cc1ccccc1S(=O)(=O)CCl + Cl: chlorination of a saturated carbon; -97.2; -94.4
C=Cc1ccccc1S(C)(=O)=O + O[N+](=O)[O-] → C=Cc1cccc([N+](=O)[O-])c1S(C)(=O)=O + O: nitration of the aromatic ring with nitric acid; -82.3; -76.2
C=Cc1ccccc1S(C)(=O)=O + Cl → CS(=O)(=O)c1ccccc1CCCl: addition of hydrogen chloride to the C=C bond; -55.9; -10.6
C=Cc1ccccc1S(C)(=O)=O + C → C=C + Cc1ccccc1S(C)(=O)=O: exchange of groups with methane; 27.4; 22.1
C=Cc1ccccc1[N+](=O)[O-] + O → CC(O)c1ccccc1[N+](=O)[O-]: addition of water to the C=C bond; -45.6; 2.0
C=Cc1ccccc1[N+](=O)[O-] + O[N+](=O)[O-] → C=Cc1ccc([N+](=O)[O-])cc1[N+](=O)[O-] + O: nitration of the aromatic ring with nitric acid; -116.3; -110.7
C=Cc1ccccc1[N+](=O)[O-] + BrBr → O=[N+]([O-])c1ccccc1C(Br)CBr: addition of bromine to the C=C bond; -103.8; -54.6
C=Cc1ccccc1[N+](=O)[O-] + C=CC=C → O=[N+]([O-])c1ccccc1C1CC=CCC1: Diels-Alder reaction with 1,3-butadiene; -160.7; -99.1
CC(=O)Nc1ccccc1C + ClCl → CC(=O)Nc1cccc(Cl)c1C + Cl: chlorination of the aromatic ring; -120.9; -118.7
CC(=O)Nc1ccccc1C + O[N+](=O)[O-] → CC(=O)Nc1ccc([N+](=O)[O-])cc1C + O: nitration of the aromatic ring with nitric acid; -132.5; -126.7
CC(=O)Nc1ccccc1C + ClCl → CC(=O)Nc1ccccc1CCl + Cl: chlorination of a saturated carbon; -119.4; -116.7
CC(=O)Nc1ccccc1C + ClCl → Cc1ccccc1NC(=O)CCl + Cl: chlorination of a saturated carbon; -114.9; -109.9
CC(=O)Nc1ccccc1C(=O)O → CC(=O)Nc1ccccc1 + O=C=O: loss of carbon dioxide; -3.2; -50.9
CC(=O)Nc1ccccc1C(=O)O + C → CC(=O)Nc1ccccc1C + O=CO: exchange of groups with methane; 55.5; 44.7
CC(=O)Nc1ccccc1C(=O)O + O[N+](=O)[O-] → CC(=O)Nc1cc([N+](=O)[O-])ccc1C(=O)O + O: nitration of the aromatic ring with nitric acid; -118.4; -112.7
CC(=O)Nc1ccccc1C(=O)O + CO → COC(=O)c1ccccc1NC(C)=O + O: esterification with methanol; -20.7; -15.3